Distorted molecules, calculated positions (Å) and forces (eV/Å, ±0.009). Atoms in the order of the SMILES, hydrogens last

## CC(=O)CCC(=O)CB(O)O

Energy above the relaxed shape: 4.433 eV

atom	x (Å)	y (Å)	z (Å)	Fx (eV/Å)	Fy (eV/Å)	Fz (eV/Å)
C1	-0.934	1.656	1.874	-7.552	-3.966	0.508
C2	-1.542	0.875	0.653	0.417	0.568	0.941
O3	-2.164	1.511	-0.185	0.637	-1.643	0.583
C4	-1.347	-0.730	0.719	7.995	4.893	-5.776
C5	-1.262	-1.277	-0.793	2.321	-1.274	3.624
C6	0.138	-1.252	-1.402	-7.238	12.884	4.540
O7	0.773	-2.074	-1.703	7.759	-14.200	-4.376
C8	0.859	0.076	-1.509	0.072	3.399	0.073
B9	2.125	0.292	-0.429	-2.224	-9.859	-5.196
O10	2.835	-1.030	-0.314	-0.338	2.335	0.342
O11	2.345	1.307	0.254	-3.347	4.245	0.403
H12	0.019	1.732	1.834	6.231	0.837	-0.205
H13	-1.546	2.490	2.006	-0.190	1.944	-0.222
H14	-1.271	1.034	2.763	0.935	0.374	-0.739
H15	-2.103	-1.076	1.135	-6.873	-3.300	3.886
H16	-0.402	-0.961	1.309	-1.232	0.300	-0.731
H17	-1.675	-2.242	-0.770	0.132	-1.878	0.072
H18	-1.942	-0.818	-1.350	-2.515	2.851	-2.403
H19	1.204	0.186	-2.581	0.063	-0.464	1.176
H20	0.216	0.959	-1.418	-0.265	-0.103	0.146
H21	2.535	-1.804	-0.857	0.011	1.822	0.520
H22	3.148	1.302	0.608	5.199	0.231	2.833

Bond to hydrogen, length, relaxed length, force on H away from its neighbour:
C1–H12 0.957 1.092 6.281
C1–H13 1.043 1.085 1.638
C1–H14 1.136 1.089 -1.060
C4–H15 0.930 1.094 8.556
C4–H16 1.138 1.091 -1.463
C5–H17 1.050 1.087 1.676
C5–H18 0.992 1.091 4.394
C8–H19 1.132 1.095 -1.140
C8–H20 1.096 1.086 0.085
O10–H21 0.992 0.966 -1.710
O11–H22 0.878 0.961 5.899

## FC(F)(F)c1ccc([C@@H]2CC[C@@H]2Br)cc1

Energy above the relaxed shape: 7.917 eV

atom	x (Å)	y (Å)	z (Å)	Fx (eV/Å)	Fy (eV/Å)	Fz (eV/Å)
F1	-3.736	1.354	2.590	-1.079	1.048	0.809
C2	-2.946	0.373	2.859	2.681	-4.131	-1.566
F3	-2.352	0.398	4.047	-0.424	1.377	0.743
F4	-3.635	-0.819	2.900	-0.469	1.179	-0.161
C5	-1.836	0.248	1.772	-5.336	-0.209	1.384
C6	-0.844	1.159	1.850	1.699	-1.911	-3.205
C7	0.077	1.102	0.845	2.044	1.910	-0.405
C8	-0.143	0.356	-0.377	6.553	2.724	1.585
C9	1.063	0.394	-1.414	-1.467	-5.056	1.188
C10	1.073	-0.873	-2.488	4.701	2.672	3.321
C11	2.818	-0.794	-2.583	-15.256	20.073	1.069
C12	2.562	-0.072	-0.884	-0.684	5.578	-8.493
Br13	2.899	-1.217	0.348	0.491	-2.865	3.671
C14	-1.079	-0.530	-0.358	-6.756	-3.196	-1.714
C15	-2.166	-0.488	0.676	0.530	-3.793	-2.722
H16	-0.666	1.676	2.680	0.578	2.072	3.180
H17	1.037	1.708	1.080	-1.563	-0.998	-1.157
H18	0.879	1.330	-1.886	1.219	0.872	-0.623
H19	0.553	-0.650	-3.305	-1.736	0.749	-3.729
H20	0.734	-1.769	-2.093	-0.433	-1.595	1.142
H21	3.276	-1.498	-2.537	10.205	-14.625	-0.095
H22	2.807	0.338	-3.285	1.267	-4.074	1.802
H23	3.157	0.887	-1.001	-0.097	-1.425	1.263
H24	-1.263	-1.102	-1.352	0.214	0.564	2.045
H25	-3.131	-1.347	0.558	3.117	3.061	0.669

Bond to hydrogen, length, relaxed length, force on H away from its neighbour:
C6–H16 0.994 1.080 3.837
C7–H17 1.159 1.083 -2.050
C9–H18 1.064 1.094 0.832
C10–H19 0.994 1.086 4.142
C10–H20 1.036 1.089 1.956
C11–H21 0.841 1.086 17.792
C11–H22 1.332 1.090 -4.422
C12–H23 1.135 1.084 -1.386
C14–H24 1.161 1.081 -2.062
C15–H25 1.297 1.081 -4.406

## C=C(/C=C\[S@@](C)=O)CCl

Energy above the relaxed shape: 0.737 eV

atom	x (Å)	y (Å)	z (Å)	Fx (eV/Å)	Fy (eV/Å)	Fz (eV/Å)
C1	-2.200	-1.284	-1.520	-0.020	-0.077	-0.174
C2	-1.097	-0.855	-0.887	0.680	0.538	-0.214
C3	-1.252	-0.089	0.350	-0.034	0.041	0.095
C4	-0.349	0.368	1.228	-0.012	0.000	-0.028
S5	1.410	0.095	1.279	0.077	0.032	-0.015
C6	1.859	1.825	1.100	-0.020	0.013	0.008
O7	1.695	-0.264	2.689	-0.026	-0.015	0.020
C8	0.243	-1.179	-1.464	0.070	0.982	-0.274
Cl9	1.202	0.592	-2.233	-1.349	-2.505	1.081
H10	-3.186	-1.078	-1.126	0.013	-0.064	0.046
H11	-2.136	-1.852	-2.437	-0.002	0.048	-0.027
H12	-2.287	0.138	0.586	0.016	-0.013	0.005
H13	-0.679	0.893	2.119	-0.009	0.001	-0.008
H14	1.547	2.178	0.121	0.004	-0.005	-0.015
H15	2.941	1.874	1.199	-0.013	-0.008	-0.003
H16	1.381	2.385	1.902	0.008	-0.016	0.007
H17	0.927	-1.595	-0.732	0.368	0.575	-0.165
H18	0.141	-1.859	-2.303	0.250	0.472	-0.340

Bond to hydrogen, length, relaxed length, force on H away from its neighbour:
C1–H10 1.082 1.082 -0.007
C1–H11 1.081 1.081 -0.002
C3–H12 1.086 1.086 -0.017
C4–H13 1.086 1.086 -0.003
C6–H14 1.086 1.086 0.011
C6–H15 1.088 1.088 -0.014
C6–H16 1.089 1.089 -0.007
C8–H17 1.085 1.085 -0.100
C8–H18 1.085 1.085 -0.056